## Electron affinities of radicals, computed (gas phase, 298.15 K, from a machine-learned potential, ±0.02 eV)

radical,anion,electron affinity (eV)
[NH]CC=CC[N+](=O)[O-],[NH-]CC=CC[N+](=O)[O-],1.319